**Tautomeric equilibria (calculated, isolated molecules, 298.15 K, ±0.03 eV)**

tautomer A: tautomer B | ΔH (A to B) (eV) | ΔG (A to B) (eV)
- CC(C)(C)C=CCC=O: CC(C)(C)C=CC=CO | 0.167 | 0.184
- CC(=O)CCO[SiH2]c1ccc([N+](=O)[O-])cc1: CC(O)=CCO[SiH2]c1ccc([N+](=O)[O-])cc1 | 0.488 | 0.483
- CC(=O)CCO[SiH2]c1ccc([N+](=O)[O-])cc1: C=C(O)CCO[SiH2]c1ccc([N+](=O)[O-])cc1 | 0.533 | 0.555